**Calculated conformers (isolated molecules, atoms numbered as in the SMILES, hydrogens last, from a machine-learned potential, ±0.1 kcal/mol)**

**C[C@@H](CB(O)OC(N)=O)[C@H]1CCC[C@@H](Oc2nnc[nH]2)SC1**

conformer  shape                                                                                                                        ΔE (kcal/mol)
1          C1-C2-C3-B4 -61°; C2-C3-B4-O5 136°; C3-B4-O5-H29 178°; C3-B4-O6-C7 -180°; B4-O6-C7-N8 -179°; hydrogen bond O5-H···O9 1.83 Å  0.00
2          C1-C2-C3-B4 -72°; C2-C3-B4-O5 93°; C3-B4-O5-H29 1°; C3-B4-O6-C7 7°; B4-O6-C7-N8 -162°                                        5.45
3          C1-C2-C3-B4 -70°; C2-C3-B4-O5 -16°; C3-B4-O5-H29 -178°; C3-B4-O6-C7 10°; B4-O6-C7-N8 -162°                                   6.09
4          C1-C2-C3-B4 -70°; C2-C3-B4-O5 117°; C3-B4-O5-H29 0°; C3-B4-O6-C7 -16°; B4-O6-C7-N8 164°                                      6.86
5          C1-C2-C3-B4 76°; C2-C3-B4-O5 154°; C3-B4-O5-H29 -4°; C3-B4-O6-C7 171°; B4-O6-C7-N8 24°; hydrogen bond N8-H···O5 1.97 Å       7.27

**C[C@@H](CB(O)OC(N)=O)[C@H]1CCC[C@H](Oc2nnc[nH]2)SC1**

conformer  shape                                                                                                                                                    ΔE (kcal/mol)
1          C1-C2-C3-B4 -166°; C2-C3-B4-O5 75°; C3-B4-O5-H29 0°; C3-B4-O6-C7 178°; B4-O6-C7-N8 20°; hydrogen bond N8-H···O5 1.95 Å; hydrogen bond N20-H···O9 1.84 Å  0.00
2          C1-C2-C3-B4 -70°; C2-C3-B4-O5 -13°; C3-B4-O5-H29 -178°; C3-B4-O6-C7 179°; B4-O6-C7-N8 -180°; hydrogen bond O5-H···O9 1.83 Å                              0.59
3          C1-C2-C3-B4 -158°; C2-C3-B4-O5 50°; C3-B4-O5-H29 -4°; C3-B4-O6-C7 26°; B4-O6-C7-N8 -154°                                                                 5.18
4          C1-C2-C3-B4 -166°; C2-C3-B4-O5 19°; C3-B4-O5-H29 177°; C3-B4-O6-C7 -13°; B4-O6-C7-N8 159°                                                                5.35
5          C1-C2-C3-B4 -68°; C2-C3-B4-O5 -18°; C3-B4-O5-H29 2°; C3-B4-O6-C7 15°; B4-O6-C7-N8 -156°                                                                  5.36

**C[C@@](CBr)(CC(=O)c1nnn[nH]1)c1cnnc(/C=N/O)c1**

conformer  shape                                                                                       ΔE (kcal/mol)
1          C1-C2-C3-Br4 178°; C1-C2-C5-C6 -64°; C2-C5-C6-O7 0°; C5-C6-C8-N9 -2°; C1-C2-C13-C14 60°     0.00
2          C1-C2-C3-Br4 61°; C1-C2-C5-C6 70°; C2-C5-C6-O7 -12°; C5-C6-C8-N9 -4°; C1-C2-C13-C14 12°     0.04
3          C1-C2-C3-Br4 -66°; C1-C2-C5-C6 173°; C2-C5-C6-O7 80°; C5-C6-C8-N9 -9°; C1-C2-C13-C14 -26°   0.18
4          C1-C2-C3-Br4 178°; C1-C2-C5-C6 -62°; C2-C5-C6-O7 -6°; C5-C6-C8-N9 -4°; C1-C2-C13-C14 -123°  0.61
5          C1-C2-C3-Br4 -66°; C1-C2-C5-C6 -64°; C2-C5-C6-O7 82°; C5-C6-C8-N9 0°; C1-C2-C13-C14 -3°     0.98